**Bonds broken and formed (computed, gas phase, 298.15 K, bond dissociation enthalpies in kJ/mol, ±2 kJ/mol)**

NCCC(CC=O)B(O)O + chloromethane (CCl) -> CCCC(CC=O)B(O)O + NCl; broken C-N in NCCC(CC=O)B(O)O 356.7, C-Cl in chloromethane (CCl) 349.7; formed C-C in CCCC(CC=O)B(O)O 375.6, N-Cl in NCl 256.4; ΔH 706.4 - 632.0 = 74.4 kJ/mol

O=C(O)CC(O)c1ccco1 + chlorine (ClCl) -> O=C(O)CC(O)c1occc1Cl + hydrogen chloride (Cl); broken C-H in O=C(O)CC(O)c1ccco1 507.0, Cl-Cl in chlorine (ClCl) 242.0; formed C-Cl in O=C(O)CC(O)c1occc1Cl 419.7, H-Cl in hydrogen chloride (Cl) 431.1; ΔH 749.0 - 850.8 = -101.8 kJ/mol